Calculated bond strengths of CCC(Cl)C(C)(C)C (gas phase, 298.15 K, ±0.02 eV):

bond: radicals formed; bond dissociation enthalpy (eV)
C-H: [CH2]CC(Cl)C(C)(C)C + hydrogen atom, [H]; 4.411
C-H: [CH2]C(C)(C)C(Cl)CC + hydrogen atom, [H]; 4.403
C-H: C[CH]C(Cl)C(C)(C)C + hydrogen atom, [H]; 4.198
C-H: CC[C](Cl)C(C)(C)C + hydrogen atom, [H]; 4.178
C-C: methyl radical, [CH3] + [CH2]C(Cl)C(C)(C)C; 3.847
C-C: ethyl radical, [CH2]C + CC(C)(C)[CH]Cl; 3.745
C-Cl: CC[CH]C(C)(C)C + chlorine atom, [Cl]; 3.701
C-C: CC[CH]Cl + tert-butyl radical, C[C](C)C; 3.651
C-C: CCC(Cl)[C](C)C + methyl radical, [CH3]; 3.647